**Computed geometry and vibrations of C#CC[C@@H](C=C)C[C@H](C=C)CF, C11H15F (isolated molecules, Å, at the energy minimum)**

Frequencies (harmonic, cm-1): 25, 62, 73, 80, 84, 99, 150, 159, 216, 259, 310, 321, 336, 338, 354, 428, 471, 547, 627, 643, 652, 684, 727, 823, 856, 895, 939, 944, 948, 961, 970, 993, 1024, 1030, 1055, 1076, 1106, 1124, 1161, 1185, 1230, 1257, 1275, 1296, 1302, 1317, 1323, 1344, 1358, 1376, 1392, 1418, 1464, 1467, 1482, 1494, 1517, 1691, 1693, 2174, 3012, 3030, 3034, 3052, 3055, 3085, 3089, 3110, 3122, 3139, 3143, 3155, 3233, 3234, 3464
Zero-point energy: 601.5 kJ/mol
Entropy at 298.15 K (vibrations below 60 cm^-1 counted as 60): 493.0 J/(mol K)
Rotational constants (GHz): 0.930, 0.655, 0.490

27
C11H15F
C 0.1387 0.8099 0.7525
H -1.2136 -1.7600 -2.9495
C -0.6517 -2.7897 0.3096
C -1.9701 0.4911 2.0746
H 0.9711 2.2141 2.1663
H -1.6205 -0.6470 -0.7966
C 2.4877 1.6558 0.8409
H -1.1022 0.0135 -3.0968
C 1.0862 1.9691 1.1098
H 0.4586 -0.0736 1.3097
C 3.6359 1.3646 0.6164
H -0.1870 1.3627 -1.2992
H 0.8000 2.8591 0.5436
H 1.2440 0.3777 -1.0427
H -2.9715 0.7967 2.3417
C -0.5865 -0.7486 -1.1418
C -0.6526 -0.8749 -2.6519
C 0.2020 0.5021 -0.7440
H 4.6494 1.1181 0.4199
C -1.2558 1.1622 1.1723
H -1.5646 -0.3822 2.5692
H 1.0237 -2.2144 -0.8079
F 0.6279 -0.9983 -3.1813
H -1.6928 2.0329 0.6890
C 0.0000 -1.9865 -0.5298
H -1.6712 -2.5799 0.6078
H -0.1852 -3.6744 0.7183